Distorted molecules: calculated forces (eV/Å, ±0.009) and positions (Å); atoms in the order of the SMILES, hydrogens last

## C=CN1C[C@@H]1N

Energy above the relaxed shape: 0.935 eV

C1: force (-1.992, 1.516, 1.169); at (-2.054, -0.985, -0.707)
C2: force (0.409, 0.107, 1.387); at (-1.451, -0.159, 0.157)
N3: force (1.675, -0.348, -1.165); at (-0.110, -0.271, 0.592)
C4: force (-1.942, 4.338, 1.829); at (0.889, -0.706, -0.511)
C5: force (-4.535, -2.232, -4.563); at (0.878, 0.756, 0.121)
N6: force (1.926, 2.716, 4.353); at (1.919, 1.239, 0.784)
H7: force (1.057, -0.379, -0.312); at (-3.159, -0.855, -0.758)
H8: force (0.558, -0.731, -0.744); at (-1.580, -1.816, -1.136)
H9: force (0.135, -0.372, -1.073); at (-1.989, 0.540, 0.836)
H10: force (0.166, -0.538, -0.063); at (0.499, -0.710, -1.515)
H11: force (0.994, -1.421, 0.187); at (1.717, -1.219, -0.152)
H12: force (0.355, -0.685, 0.527); at (0.396, 1.509, -0.551)
H13: force (0.414, -1.319, -1.888); at (1.640, 1.981, 1.526)
H14: force (0.780, -0.649, 0.358); at (2.269, 0.517, 1.376)

## O=C(C[C@@H]1CO1)[C@@H](O)Cl

Energy above the relaxed shape: 3.024 eV

O1: force (4.768, 3.917, 4.607); at (-2.151, -0.410, -1.128)
C2: force (-4.809, -5.845, -5.010); at (-1.209, 0.143, -0.244)
C3: force (-1.135, 5.164, 2.995); at (-0.252, -0.908, 0.393)
C4: force (-0.968, -1.467, -3.609); at (1.015, -0.927, -0.308)
C5: force (2.735, -2.171, 4.895); at (2.257, -1.025, 0.328)
O6: force (0.241, 2.419, -0.321); at (1.854, 0.178, -0.171)
C7: force (-1.574, -5.710, 3.857); at (-1.143, 1.628, -0.080)
O8: force (-5.744, 1.746, -6.555); at (-1.762, 2.307, -0.888)
Cl9: force (-0.265, 0.115, 0.970); at (-1.814, 1.754, 1.621)
H10: force (-1.746, -3.029, -0.502); at (-0.688, -1.813, 0.449)
H11: force (0.832, -0.405, -1.976); at (-0.239, -0.587, 1.525)
H12: force (-0.024, 0.568, 1.714); at (0.951, -1.305, -1.395)
H13: force (-0.649, 0.732, -2.174); at (2.329, -1.174, 1.501)
H14: force (0.141, -0.040, -1.013); at (3.145, -1.501, -0.038)
H15: force (5.952, 2.083, 0.726); at (-0.198, 1.767, 0.051)
H16: force (2.244, 1.924, 1.395); at (-2.501, 1.662, -1.341)

## O=C(O)C/C(O)=C\CCl

Energy above the relaxed shape: 1.755 eV

O1: force (1.402, -4.122, -5.839); at (1.073, 1.812, 1.967)
C2: force (-0.050, 3.239, 8.107); at (1.466, 0.943, 0.975)
O3: force (-2.105, -0.647, -3.348); at (2.637, 0.306, 1.199)
C4: force (-1.817, 2.105, -1.920); at (0.724, 0.466, -0.165)
C5: force (0.657, 2.908, 1.708); at (-0.820, 0.445, -0.042)
O6: force (2.773, -0.744, 0.944); at (-1.401, 1.588, 0.561)
C7: force (6.500, -1.912, -1.491); at (-1.634, -0.461, -0.518)
C8: force (1.746, 0.112, -1.003); at (-1.108, -1.619, -1.267)
Cl9: force (-0.094, -0.039, 0.322); at (-0.668, -3.061, -0.284)
H10: force (0.945, 1.288, 2.327); at (3.046, 0.662, 1.940)
H11: force (0.344, -0.994, -0.214); at (1.140, -0.437, -0.517)
H12: force (-0.209, -0.877, 0.600); at (0.938, 1.262, -0.953)
H13: force (-1.496, -0.632, -1.512); at (-0.699, 1.918, 1.250)
H14: force (-6.928, 0.637, 1.084); at (-2.567, -0.395, -0.380)
H15: force (-0.378, -0.071, -0.303); at (-1.797, -1.993, -1.997)
H16: force (-1.291, -0.253, 0.540); at (-0.142, -1.372, -1.805)

## NC(=O)c1ccc(N)[nH]1

Energy above the relaxed shape: 0.318 eV

N1: force (1.745, 0.381, 1.806); at (-2.499, -0.248, -1.706)
C2: force (-1.138, -1.479, -1.141); at (-1.987, 0.093, -0.429)
O3: force (1.005, 0.282, -0.589); at (-2.760, 0.305, 0.504)
C4: force (-0.991, 0.918, 1.257); at (-0.528, -0.047, -0.283)
C5: force (0.884, -0.245, 0.164); at (0.517, -0.307, -1.118)
C6: force (-0.113, -0.719, -2.815); at (1.727, -0.206, -0.322)
C7: force (0.659, 1.017, 3.200); at (1.329, 0.140, 0.903)
N8: force (-0.843, -0.742, 0.147); at (2.105, 0.491, 2.051)
N9: force (1.305, -1.167, -3.082); at (-0.021, 0.252, 0.987)
H10: force (-0.485, 0.154, 0.056); at (-1.851, -0.248, -2.481)
H11: force (-0.673, 0.166, -0.501); at (-3.447, 0.015, -1.806)
H12: force (0.002, 0.078, 0.098); at (0.460, -0.604, -2.154)
H13: force (-0.493, 0.197, 0.431); at (2.733, -0.411, -0.696)
H14: force (0.044, -0.046, -0.168); at (3.093, 0.393, 1.888)
H15: force (0.219, 0.481, -0.509); at (1.855, -0.112, 2.846)
H16: force (-1.130, 0.726, 1.644); at (-0.562, 0.574, 1.717)